Proton affinities, computed (gas phase, 298.15 K, ±0.5 kcal/mol):

Nc1nc2ccc(C(=O)O)cc2[nH]1:

ion formed: atom | proton affinity (kcal/mol)
Nc1[nH]c2cc(C(=O)O)ccc2[nH+]1: N | 227.8
Nc1nc2ccc(C(O)=[OH+])cc2[nH]1: O | 210.0
[NH3+]c1nc2ccc(C(=O)O)cc2[nH]1: N | 194.9

C=C(C)[SiH2]OCC(N)=O:

C=C(C)[SiH2]OCC(N)=[OH+]: O | 212.2

CCC=CC=NC1CCC1:

CCC=CC=[NH+]C1CCC1: N | 234.0

O=CC(=O)c1nnon1:

O=CC(=O)c1non[nH+]1: N | 176.1
O=CC(=O)c1nno[nH+]1: N | 172.5
O=C(C=[OH+])c1nnon1: O | 169.9
O=CC(=O)c1n[nH+]on1: N | 161.6

N#Cc1ccc2cccc(Cl)c2c1[N+](=O)[O-]:

[NH+]#Cc1ccc2cccc(Cl)c2c1[N+](=O)[O-]: N | 190.9